Computed electron affinities of radicals (gas phase, 298.15 K, ±0.5 kcal/mol)

radical: anion; electron affinity (kcal/mol)
[CH2]S(=O)C(=CC(N)=O)C1CC1: [CH2-]S(=O)C(=CC(N)=O)C1CC1; 53.0
CS(=O)C(=CC([NH])=O)C1CC1: CS(=O)C(=CC([NH-])=O)C1CC1; 79.0
N#C[C]1CCC(=O)C(CN)C1: N#C[C-]1CCC(=O)C(CN)C1; 39.2
N#CC1C[CH]C(=O)C(CN)C1: N#CC1C[CH-]C(=O)C(CN)C1; 52.7
N#CC1CCC(=O)[C](CN)C1: N#CC1CCC(=O)[C-](CN)C1; 51.8
N#CC1CCC(=O)C(C[NH])C1: N#CC1CCC(=O)C(C[NH-])C1; 38.7